# Reaction thermochemistry (computed, isolated molecules, 298.15 K, from a machine-learned potential, ±0.8 kcal/mol)

reaction,type,ΔH (kcal/mol)
CC(C)(C)CNC(=O)OC(Cl)[N+](=O)[O-] + hydrogen chloride (Cl) → CC(C)(C)CNC(=O)OC[N+](=O)[O-] + chlorine (ClCl),reverse of the chlorination of a saturated carbon,23.9
CC(C)(C)CNC(=O)OCc1ccc([N+](=O)[O-])cc1 + water (O) → CC(C)(C)CNC(=O)OCc1ccccc1 + nitric acid (O[N+](=O)[O-]),reverse of the nitration of the aromatic ring with nitric acid,30.3
CC(C)(C)COC(=O)NCCl + hydrogen bromide (Br) → CC(C)(C)COC(=O)NCBr + hydrogen chloride (Cl),reverse of the exchange of bromine for chlorine,-2.1